Computed conformers of O=C(O)/C=N\C(=O)CO (gas phase, atoms numbered as in the SMILES, hydrogens last, machine-learned potential, ±0.1 kcal/mol)

conformer: shape | relative energy (kcal/mol)
- 1: O1-C2-O3-H10 1°; O1-C2-C4-N5 -12°; C4-N5-C6-O7 -89°; N5-C6-C8-O9 174°; C6-C8-O9-H14 3°; hydrogen bond O9-H···O7 2.06 Å | 0.00
- 2: O1-C2-O3-H10 -1°; O1-C2-C4-N5 20°; C4-N5-C6-O7 90°; N5-C6-C8-O9 39°; C6-C8-O9-H14 63°; hydrogen bond O9-H···O1 2.14 Å | 0.76
- 3: O1-C2-O3-H10 -2°; O1-C2-C4-N5 164°; C4-N5-C6-O7 -85°; N5-C6-C8-O9 178°; C6-C8-O9-H14 -5°; hydrogen bond O9-H···O7 2.06 Å | 0.81
- 4: O1-C2-O3-H10 0°; O1-C2-C4-N5 7°; C4-N5-C6-O7 95°; N5-C6-C8-O9 14°; C6-C8-O9-H14 -72° | 2.18

14
O=C(O)/C=N\C(=O)CO conformer 1, 0.00 kcal/mol
O -0.0364 -0.2742 -1.6872
C 0.2015 -1.3472 -1.2063
O 0.3533 -2.4826 -1.8998
C 0.3487 -1.6020 0.2690
N 0.4465 -0.6791 1.1267
C 0.4849 0.6865 0.7940
O 1.5203 1.2565 0.5543
C -0.8279 1.4199 0.9351
O -0.6467 2.7882 0.7189
H 0.2557 -2.2617 -2.8354
H 0.3654 -2.6372 0.5916
H -1.5303 0.9966 0.2121
H -1.2197 1.2347 1.9382
H 0.2845 2.9018 0.4887

14
O=C(O)/C=N\C(=O)CO conformer 2, 0.76 kcal/mol
O -1.5468 0.3874 -0.0337
C -0.9490 1.0497 -0.8429
O -1.5161 1.9576 -1.6397
C 0.5353 0.9764 -1.0690
N 1.2370 -0.0141 -0.7229
C 0.6962 -1.1949 -0.1698
O 0.3603 -2.1098 -0.8778
C 0.7493 -1.2850 1.3434
O 0.4915 -0.0682 1.9987
H -2.4638 1.9575 -1.4503
H 1.0006 1.8281 -1.5531
H 1.7572 -1.5915 1.6220
H 0.0557 -2.0775 1.6267
H -0.4073 0.1842 1.7685

14
O=C(O)/C=N\C(=O)CO conformer 3, 0.81 kcal/mol
O 1.9702 -0.2590 2.6052
C 1.2356 -0.1358 1.6641
O -0.0192 -0.5967 1.6056
C 1.6594 0.5878 0.4156
N 1.1044 0.5416 -0.7196
C -0.0197 -0.2302 -1.0353
O 0.0626 -1.3870 -1.3688
C -1.3221 0.5326 -1.0927
O -2.3670 -0.3157 -1.4681
H -0.1939 -1.0672 2.4308
H 2.5603 1.1779 0.5434
H -1.2014 1.3536 -1.8046
H -1.5104 0.9663 -0.1078
H -1.9589 -1.1682 -1.6680

14
O=C(O)/C=N\C(=O)CO conformer 4, 2.18 kcal/mol
O -0.3555 -0.5399 -1.6162
C -0.6158 0.6227 -1.4769
O -1.3680 1.3460 -2.3178
C -0.1521 1.4591 -0.3177
N 0.6575 1.0316 0.5519
C 1.2438 -0.2527 0.4955
O 2.3305 -0.4315 0.0127
C 0.4945 -1.3321 1.2569
O -0.8154 -0.9809 1.6389
H -1.6390 0.7580 -3.0347
H -0.5523 2.4640 -0.2379
H 1.1153 -1.6203 2.1084
H 0.4211 -2.1836 0.5861
H -0.7645 -0.3405 2.3507